## Calculated conformers (isolated molecules, atoms numbered as in the SMILES, hydrogens last, ±0.1 kcal/mol)

### COC(=O)[C@H]1CC[C@H](O)S[C@@](Sc2ccccc2)(C(=O)OC)C1

conformer,shape,energy above the lowest (kcal/mol)
1,C1-O2-C3-O4 -4°; O2-C3-C5-C6 -163°; C7-C8-O9-H33 -162°; S10-C11-S12-C13 73°; C11-S12-C13-C14 97°,0.00
2,C1-O2-C3-O4 2°; O2-C3-C5-C6 24°; C7-C8-O9-H33 -160°; S10-C11-S12-C13 70°; C11-S12-C13-C14 -87°,0.30
3,C1-O2-C3-O4 3°; O2-C3-C5-C6 18°; C7-C8-O9-H33 -163°; S10-C11-S12-C13 74°; C11-S12-C13-C14 100°,0.75
4,C1-O2-C3-O4 2°; O2-C3-C5-C6 87°; C7-C8-O9-H33 -79°; S10-C11-S12-C13 72°; C11-S12-C13-C14 -78°,3.64
5,C1-O2-C3-O4 0°; O2-C3-C5-C6 -47°; C7-C8-O9-H33 -171°; S10-C11-S12-C13 165°; C11-S12-C13-C14 -96°,4.77

### C=C/C=C(\C(=O)C(C)(C)C)S(C)(=O)=O

conformer,shape,energy above the lowest (kcal/mol)
1,C1-C2-C3-C4 -178°; C3-C4-C5-O6 -98°; C4-C5-C7-C8 -128°; C3-C4-S11-C12 109°,0.00
2,C1-C2-C3-C4 177°; C3-C4-C5-O6 95°; C4-C5-C7-C8 -41°; C3-C4-S11-C12 -96°,1.51
3,C1-C2-C3-C4 -38°; C3-C4-C5-O6 101°; C4-C5-C7-C8 127°; C3-C4-S11-C12 -110°,2.17

### CC(C)(c1nnsc1C(=O)O)[N+](=O)[O-]

conformer,shape,energy above the lowest (kcal/mol)
1,C1-C2-C4-N5 17°; S7-C8-C9-O10 172°; C8-C9-O11-H21 -180°; C1-C2-N12-O13 -87°,0.00
2,C1-C2-C4-N5 -20°; S7-C8-C9-O10 9°; C8-C9-O11-H21 -177°; C1-C2-N12-O13 -85°,1.06
3,C1-C2-C4-N5 22°; S7-C8-C9-O10 -48°; C8-C9-O11-H21 4°; C1-C2-N12-O13 -168°; hydrogen bond O11-H···O13 1.77 Å,3.16

### COC[SiH2]P(C)C

conformer,shape,energy above the lowest (kcal/mol)
1,C1-O2-C3-Si4 -179°; O2-C3-Si4-P5 -57°; C3-Si4-P5-C6 78°,0.00
2,C1-O2-C3-Si4 179°; O2-C3-Si4-P5 57°; C3-Si4-P5-C6 -65°,0.15
3,C1-O2-C3-Si4 180°; O2-C3-Si4-P5 179°; C3-Si4-P5-C6 -175°,1.05
4,C1-O2-C3-Si4 -180°; O2-C3-Si4-P5 -60°; C3-Si4-P5-C6 -166°,1.21
5,C1-O2-C3-Si4 -74°; O2-C3-Si4-P5 -50°; C3-Si4-P5-C6 -36°,1.57

### N#C[C@H]1CC[C@H](C=O)[C@H](C2CC2)C1

conformer,shape,energy above the lowest (kcal/mol)
1,C5-C6-C7-O8 -114°; C6-C9-C10-C11 148°; C2 on C3 axial; C7 on C6 axial; C10 on C9 equatorial,0.00
2,C5-C6-C7-O8 -1°; C6-C9-C10-C11 161°; C2 on C3 equatorial; C7 on C6 equatorial; C10 on C9 axial,0.72
3,C5-C6-C7-O8 147°; C6-C9-C10-C11 157°; C2 on C3 equatorial; C7 on C6 equatorial; C10 on C9 axial,1.75
4,C5-C6-C7-O8 -4°; C6-C9-C10-C11 -97°; C2 on C3 axial; C7 on C6 axial; C10 on C9 equatorial,1.96

### N#C[C@H]1CC[C@@H](C=O)[C@H](C2CC2)C1

conformer,shape,energy above the lowest (kcal/mol)
1,C5-C6-C7-O8 -110°; C6-C9-C10-C11 158°; C2 on C3 axial; C7 on C6 equatorial; C10 on C9 equatorial,0.00
2,C5-C6-C7-O8 11°; C6-C9-C10-C11 160°; C2 on C3 axial; C7 on C6 equatorial; C10 on C9 equatorial,0.65
3,C5-C6-C7-O8 -110°; C6-C9-C10-C11 -149°; C2 on C3 axial; C7 on C6 equatorial; C10 on C9 equatorial,2.32
4,C5-C6-C7-O8 7°; C6-C9-C10-C11 -140°; C2 on C3 axial; C7 on C6 equatorial; C10 on C9 equatorial,3.18
5,C5-C6-C7-O8 97°; C6-C9-C10-C11 -61°; C2 on C3 axial; C7 on C6 equatorial; C10 on C9 equatorial,3.94